**Calculated geometry and vibrations (gas phase, Å, at the energy minimum)**

**C#C[C@@H](C)CC=O, C6H8O**

15
C#C[C@@H](C)CC=O
C -1.795 -0.999 -2.045
C -0.898 -0.685 -1.303
C 0.173 -0.275 -0.393
C 0.779 1.058 -0.836
C -0.363 -0.201 1.036
C 0.709 -0.118 2.086
O 1.892 -0.224 1.869
H -2.577 -1.284 -2.703
H 0.956 -1.035 -0.417
H 0.021 1.841 -0.815
H 1.161 0.984 -1.852
H 1.598 1.335 -0.176
H -1.034 0.654 1.157
H -0.965 -1.083 1.273
H 0.343 0.032 3.118

Vibrational wavenumbers, cm⁻¹: 78, 142, 160, 197, 223, 271, 342, 503, 524, 646, 651, 670, 714, 860, 908, 972, 978, 1095, 1135, 1158, 1252, 1296, 1349, 1393, 1412, 1420, 1454, 1505, 1512, 1781, 2172, 2929, 3030, 3047, 3058, 3072, 3128, 3145, 3464
Zero-point energy: 320.9 kJ/mol
Entropy at 298.15 K (vibrations below 60 cm^-1 counted as 60): 363.8 J/(mol K)
Rotational constants (GHz): 5.861, 1.527, 1.330

**CS[C@@H](C(N)=O)c1ccccc1, C9H11NOS**

23
CS[C@@H](C(N)=O)c1ccccc1
C -2.822 -0.689 1.899
S -1.788 -1.082 0.475
C -0.623 0.305 0.587
C 0.243 0.312 1.850
N 0.581 -0.899 2.352
O 0.622 1.366 2.322
C 0.241 0.320 -0.652
C 0.236 1.441 -1.479
C 1.028 1.478 -2.622
C 1.832 0.393 -2.947
C 1.841 -0.729 -2.126
C 1.051 -0.766 -0.984
H -2.242 -0.690 2.819
H -3.300 0.279 1.763
H -3.588 -1.459 1.958
H -1.196 1.230 0.626
H 1.144 -0.929 3.181
H 0.127 -1.728 2.011
H -0.387 2.287 -1.224
H 1.016 2.355 -3.254
H 2.450 0.422 -3.834
H 2.466 -1.576 -2.373
H 1.068 -1.641 -0.349

Vibrational wavenumbers, cm⁻¹: 10, 60, 80, 97, 134, 167, 220, 235, 259, 314, 323, 408, 413, 498, 543, 571, 626, 638, 705, 734, 737, 766, 816, 853, 878, 902, 943, 980, 986, 998, 1006, 1020, 1051, 1096, 1103, 1174, 1202, 1203, 1234, 1274, 1336, 1358, 1367, 1369, 1476, 1488, 1491, 1532, 1604, 1634, 1652, 1764, 3044, 3086, 3132, 3148, 3180, 3184, 3192, 3200, 3210, 3580, 3725
Zero-point energy: 484.5 kJ/mol
Entropy at 298.15 K (vibrations below 60 cm^-1 counted as 60): 458.8 J/(mol K)
Rotational constants (GHz): 1.368, 0.550, 0.497

**O/N=C\[C@@H]1CCCc2ccncc21, C10H12N2O**

25
O/N=C\[C@@H]1CCCc2ccncc21
O -2.356 -2.296 1.805
N -1.060 -2.309 2.349
C -0.277 -1.535 1.704
C -0.619 -0.710 0.498
C -0.401 -1.540 -0.773
C -0.521 -0.658 -2.007
C 0.600 0.371 -2.018
C 0.725 1.092 -0.701
C 1.406 2.305 -0.618
C 1.508 2.955 0.601
N 0.980 2.481 1.734
C 0.333 1.321 1.647
C 0.172 0.580 0.473
H -2.828 -2.878 2.404
H 0.738 -1.526 2.084
H -1.681 -0.464 0.556
H 0.596 -1.991 -0.746
H -1.126 -2.353 -0.788
H -1.489 -0.151 -1.997
H -0.483 -1.261 -2.913
H 0.454 1.103 -2.814
H 1.548 -0.133 -2.230
H 1.847 2.745 -1.503
H 2.028 3.901 0.677
H -0.096 0.950 2.572

Vibrational wavenumbers, cm⁻¹: 32, 63, 113, 173, 196, 223, 294, 337, 368, 408, 428, 451, 473, 534, 576, 583, 613, 708, 744, 797, 826, 842, 870, 882, 916, 925, 948, 958, 996, 1015, 1065, 1080, 1108, 1126, 1166, 1196, 1210, 1221, 1244, 1271, 1280, 1294, 1321, 1333, 1352, 1372, 1383, 1387, 1398, 1444, 1480, 1497, 1503, 1529, 1611, 1642, 1706, 3022, 3024, 3036, 3056, 3078, 3092, 3100, 3148, 3168, 3170, 3188, 3846
Zero-point energy: 546.9 kJ/mol
Entropy at 298.15 K (vibrations below 60 cm^-1 counted as 60): 431.3 J/(mol K)
Rotational constants (GHz): 1.308, 0.619, 0.443

**N#CCCCCCS, C6H11NS**

19
N#CCCCCCS
N -0.924 -1.639 -3.377
C -0.099 -0.949 -2.955
C 0.941 -0.091 -2.384
C 1.102 -0.317 -0.879
C -0.152 0.033 -0.093
C 0.017 -0.215 1.398
C -1.203 0.177 2.218
S -1.563 1.957 2.225
H 1.873 -0.296 -2.908
H 0.673 0.946 -2.584
H 1.936 0.297 -0.535
H 1.377 -1.359 -0.701
H -0.992 -0.560 -0.463
H -0.406 1.082 -0.258
H 0.215 -1.278 1.567
H 0.890 0.329 1.769
H -1.110 -0.160 3.248
H -2.102 -0.283 1.806
H -0.472 2.325 2.906

Vibrational wavenumbers, cm⁻¹: 33, 68, 88, 142, 166, 211, 224, 278, 366, 374, 454, 573, 671, 753, 774, 818, 865, 909, 943, 1001, 1055, 1090, 1094, 1127, 1176, 1207, 1266, 1288, 1315, 1334, 1345, 1368, 1385, 1421, 1478, 1481, 1489, 1496, 1514, 2296, 2701, 3017, 3029, 3042, 3052, 3061, 3065, 3075, 3095, 3112, 3118
Zero-point energy: 420.5 kJ/mol
Entropy at 298.15 K (vibrations below 60 cm^-1 counted as 60): 414.9 J/(mol K)
Rotational constants (GHz): 3.492, 0.595, 0.576

**O=C[C@@H](O)CCO, C4H8O3**

15
O=C[C@@H](O)CCO
O 0.612 0.274 -2.402
C -0.092 -0.331 -1.626
C 0.481 -0.956 -0.375
O 1.823 -0.575 -0.225
C -0.313 -0.622 0.883
C -0.367 0.861 1.159
O -1.134 1.449 0.111
H -1.159 -0.501 -1.824
H 0.410 -2.041 -0.538
H 2.057 -0.118 -1.046
H 0.156 -1.135 1.723
H -1.330 -1.008 0.784
H -0.839 1.046 2.126
H 0.644 1.269 1.176
H -0.949 2.388 0.075

Vibrational wavenumbers, cm⁻¹: 69, 121, 189, 234, 254, 306, 362, 416, 493, 615, 707, 831, 849, 920, 991, 1036, 1072, 1107, 1152, 1223, 1251, 1284, 1320, 1346, 1391, 1399, 1448, 1455, 1472, 1528, 1767, 2965, 3006, 3032, 3051, 3085, 3108, 3704, 3867
Zero-point energy: 325.5 kJ/mol
Entropy at 298.15 K (vibrations below 60 cm^-1 counted as 60): 361.1 J/(mol K)
Rotational constants (GHz): 3.564, 2.301, 1.735

**NCc1cc(N)oc1C(F)(F)F, C6H7F3N2O**

19
NCc1cc(N)oc1C(F)(F)F
N -2.121 -1.025 -1.550
C -0.950 -0.172 -1.743
C -0.022 -0.081 -0.565
C 1.144 -0.894 -0.358
C 1.664 -0.517 0.841
N 2.719 -0.964 1.607
O 0.923 0.458 1.406
C -0.105 0.713 0.532
C -1.042 1.775 0.960
F -2.080 1.841 0.119
F -0.473 2.988 0.990
F -1.527 1.555 2.188
H -2.689 -0.654 -0.800
H -1.829 -1.949 -1.257
H -1.300 0.819 -2.023
H -0.387 -0.560 -2.592
H 1.536 -1.644 -1.023
H 3.115 -0.247 2.195
H 3.425 -1.441 1.072

Vibrational wavenumbers, cm⁻¹: 25, 41, 103, 135, 161, 200, 222, 263, 304, 326, 352, 392, 466, 493, 556, 596, 625, 637, 709, 719, 743, 776, 793, 886, 906, 1009, 1054, 1098, 1106, 1141, 1172, 1192, 1201, 1232, 1338, 1382, 1388, 1402, 1470, 1505, 1616, 1663, 1666, 1688, 3070, 3126, 3259, 3501, 3566, 3586, 3674
Zero-point energy: 362.1 kJ/mol
Entropy at 298.15 K (vibrations below 60 cm^-1 counted as 60): 443.4 J/(mol K)
Rotational constants (GHz): 1.115, 0.844, 0.545